Computed enthalpies of isomers (isolated molecules, 298.15 K, ±0.9 kJ/mol):

C7H5N5O

isomer: enthalpy above the lowest of these (kJ/mol)
O/N=C\c1cncc2ncnnc12: 7
O/N=C/c1cncc2ncnnc12: 0

C6H10ClN

NC/C=C\C=C/CCl: 14
NC/C=C\C=C\CCl: 7
NC/C=C/C=C\CCl: 6
NC/C=C/C=C/CCl: 0